## Electron affinities of radicals, computed (gas phase, 298.15 K, ±2 kJ/mol)

radical,anion,electron affinity (kJ/mol)
CC([NH])CCS(C)(=O)=O,CC([NH-])CCS(C)(=O)=O,159
CC(N)C[CH]S(C)(=O)=O,CC(N)C[CH-]S(C)(=O)=O,205
[CH2]S(=O)(=O)CCC(C)N,[CH2-]S(=O)(=O)CCC(C)N,225
CC([NH])CC[N+](=O)[O-],CC([NH-])CC[N+](=O)[O-],134